**Computed reaction enthalpies from bond strengths (gas phase, 298.15 K, bond dissociation enthalpies in kJ/mol, ±2 kJ/mol)**

CC(=O)OC1CCN(C)CC1 + OO → CC(=O)OC1CCN(O)CC1 + CO; broken N-C in CC(=O)OC1CCN(C)CC1 338.7, O-O in OO 209.5; formed N-O in CC(=O)OC1CCN(O)CC1 265.6, C-O in CO 384.1; ΔH 548.2 - 649.7 = -101.5 kJ/mol

CC(=O)OC1CCN(C2CC2)CC1 + Cl → CC(=O)OC1(Cl)CCN(C2CC2)CC1 + [H][H]; broken C-H in CC(=O)OC1CCN(C2CC2)CC1 416.0, Cl-H in Cl 431.1; formed C-Cl in CC(=O)OC1(Cl)CCN(C2CC2)CC1 350.8, H-H in [H][H] 435.4; ΔH 847.1 - 786.2 = 60.9 kJ/mol